Bonds broken and formed, computed (isolated molecules, 298.15 K, bond dissociation enthalpies in kJ/mol, ±3 kJ/mol)

COC(=O)OCCc1nnncc1C + S → COC(=O)S + Cc1cnnnc1CCO
Broken: C-O in COC(=O)OCCc1nnncc1C 429.1, S-H in S 380.5
Formed: C-S in COC(=O)S 331.8, O-H in Cc1cnnnc1CCO 447.5
ΔH = 809.6 - 779.3 = 30.3 kJ/mol

COC(=O)c1c(CN)cccc1CCc1ccccc1 + N → Nc1ccccc1 + CCc1cccc(CN)c1C(=O)OC
Broken: C-C in COC(=O)c1c(CN)cccc1CCc1ccccc1 434.6, N-H in N 448.6
Formed: C-N in Nc1ccccc1 434.9, C-H in CCc1cccc(CN)c1C(=O)OC 423.7
ΔH = 883.2 - 858.6 = 24.6 kJ/mol